# Conformers of C#CCCO[C@@H]1C[C@@H](NC)[C@H]2N[C@@H](N)[C@H](C)[C@@H]2O1 (computed, isolated molecules, atoms numbered as in the SMILES, hydrogens last, machine-learned potential, ±0.4 kJ/mol)

{"conformer": "1", "shape": "C2-C3-C4-O5 -179°; C3-C4-O5-C6 179°; C4-O5-C6-C7 -172°; C7-C8-N9-C10 -64°; N12-C13-N14-H35 -69°", "relative_energy_kj_per_mol": 0.00}
{"conformer": "2", "shape": "C2-C3-C4-O5 54°; C3-C4-O5-C6 54°; C4-O5-C6-C7 177°; C7-C8-N9-C10 -142°; N12-C13-N14-H35 -55°; O5 on C6 equatorial; N9 on C8 axial; N12 on C11 equatorial; C15 on C17 equatorial", "relative_energy_kj_per_mol": 0.14}
{"conformer": "3", "shape": "C2-C3-C4-O5 65°; C3-C4-O5-C6 -172°; C4-O5-C6-C7 -176°; C7-C8-N9-C10 -52°; N12-C13-N14-H35 -68°", "relative_energy_kj_per_mol": 2.00}
{"conformer": "4", "shape": "C2-C3-C4-O5 179°; C3-C4-O5-C6 89°; C4-O5-C6-C7 -169°; C7-C8-N9-C10 -81°; N12-C13-N14-H35 -57°; O5 on C6 equatorial; N9 on C8 axial; N12 on C11 equatorial; C15 on C17 equatorial", "relative_energy_kj_per_mol": 2.43}
{"conformer": "5", "shape": "C2-C3-C4-O5 -179°; C3-C4-O5-C6 178°; C4-O5-C6-C7 -172°; C7-C8-N9-C10 -77°; N12-C13-N14-H35 76°; O5 on C6 equatorial; N9 on C8 axial; N12 on C11 equatorial; C15 on C17 equatorial", "relative_energy_kj_per_mol": 3.19}